## Calculated heats of reaction (isolated molecules, 298.15 K, machine-learned potential, ±0.7 kcal/mol)

reaction: ΔH (kcal/mol), ΔG (kcal/mol)
- CC(=S)c1ccc(C)cc1 + ClCl (chlorine) ⇌ CC(=S)c1ccc(CCl)cc1 + Cl (hydrogen chloride): -26.5, -25.5